# Electron affinities of radicals (computed, gas phase, 298.15 K, ±0.6 kcal/mol)

radical: anion, electron affinity (kcal/mol)
[NH]C1CCN(Cc2ccccc2)C1: [NH-]C1CCN(Cc2ccccc2)C1, 22.3
[CH2]C(=O)OCN(C)C(=O)CCC#N: [CH2-]C(=O)OCN(C)C(=O)CCC#N, 57.9
CC(=O)OCN(C)C(=O)[CH]CC#N: CC(=O)OCN(C)C(=O)[CH-]CC#N, 55.8
CC(=O)OCN(C)C(=O)C[CH]C#N: CC(=O)OCN(C)C(=O)C[CH-]C#N, 43.3
N#C[C]1CCC(=O)N1: N#C[C-]1CCC(=O)N1, 33.5
N#CC1C[CH]C(=O)N1: N#CC1C[CH-]C(=O)N1, 47.6
N#CC1CCC(=O)[N]1: N#CC1CCC(=O)[N-]1, 77.3